**Calculated vibrations (isolated molecules, harmonic)**

COc1cc(NO)ccc1SC, C8H11NO2S

Frequencies (harmonic, cm-1): 56, 73, 89, 110, 156, 171, 185, 202, 227, 279, 295, 340, 373, 389, 465, 501, 525, 553, 628, 682, 722, 733, 735, 798, 842, 868, 961, 977, 994, 1001, 1048, 1067, 1111, 1158, 1182, 1203, 1232, 1283, 1302, 1327, 1347, 1392, 1438, 1470, 1482, 1498, 1505, 1507, 1514, 1527, 1628, 1651, 3026, 3051, 3096, 3143, 3156, 3157, 3180, 3200, 3250, 3524, 3827
Zero-point energy: 481.0 kJ/mol
Entropy at 298.15 K (vibrations below 60 cm^-1 counted as 60): 467.1 J/(mol K)
Rotational constants (GHz): 1.383, 0.530, 0.406

N#Cc1ccncc1Cl, C6H3ClN2

Frequencies (harmonic, cm-1): 122, 129, 198, 283, 380, 399, 449, 505, 581, 586, 720, 749, 804, 852, 946, 995, 1057, 1127, 1184, 1237, 1252, 1305, 1430, 1510, 1586, 1624, 2289, 3194, 3197, 3220
Zero-point energy: 202.8 kJ/mol
Entropy at 298.15 K (vibrations below 60 cm^-1 counted as 60): 358.0 J/(mol K)
Rotational constants (GHz): 1.997, 1.403, 0.824

OB(O)/C=C/C=C/c1ccco1, C8H9BO3

Frequencies (harmonic, cm-1): 40, 53, 58, 97, 132, 184, 239, 267, 292, 371, 444, 478, 508, 552, 560, 604, 646, 683, 748, 765, 806, 834, 850, 879, 892, 899, 948, 970, 1013, 1032, 1034, 1034, 1102, 1153, 1188, 1200, 1248, 1298, 1301, 1317, 1335, 1390, 1424, 1428, 1524, 1595, 1660, 1679, 3114, 3147, 3168, 3176, 3258, 3269, 3292, 3863, 3895
Zero-point energy: 424.3 kJ/mol
Entropy at 298.15 K (vibrations below 60 cm^-1 counted as 60): 449.7 J/(mol K)
Rotational constants (GHz): 4.227, 0.270, 0.254

OB(O)/C=C/C=C\c1ccco1, C8H9BO3

Frequencies (harmonic, cm-1): 27, 45, 61, 115, 142, 160, 224, 262, 305, 423, 448, 502, 507, 578, 599, 603, 648, 686, 747, 754, 780, 826, 846, 874, 883, 900, 941, 980, 1017, 1029, 1032, 1037, 1085, 1106, 1182, 1206, 1242, 1278, 1317, 1338, 1374, 1415, 1429, 1435, 1525, 1589, 1658, 1675, 3138, 3157, 3174, 3183, 3259, 3270, 3292, 3856, 3890
Zero-point energy: 425.0 kJ/mol
Entropy at 298.15 K (vibrations below 60 cm^-1 counted as 60): 447.7 J/(mol K)
Rotational constants (GHz): 2.325, 0.381, 0.327